Computed bond dissociation enthalpies (isolated molecules, 298.15 K, ±0.5 kcal/mol)

Fc1cc2ccc(S)cc2o1:

bond: radicals formed, bond dissociation enthalpy (kcal/mol)
S-H: Fc1cc2ccc([S])cc2o1 + [H] (hydrogen atom), 78.5
C-S: Fc1cc2cc[c]cc2o1 + [SH] (sulfanyl radical), 87.4
C-H: Fc1cc2c[c]c(S)cc2o1 + [H] (hydrogen atom), 113.3
C-H: Fc1cc2[c]cc(S)cc2o1 + [H] (hydrogen atom), 113.6
C-H: Fc1cc2ccc(S)[c]c2o1 + [H] (hydrogen atom), 115.4
C-H: Fc1[c]c2ccc(S)cc2o1 + [H] (hydrogen atom), 122.1
C-F: [F] (fluorine atom) + Sc1ccc2c[c]oc2c1, 131.2

CC(=O)C[Si](C)(C)C:

C-C: [CH3] (methyl radical) + C[Si](C)(C)C[C]=O, 83.7
C-C: C[C]=O (acetyl radical) + [CH2][Si](C)(C)C, 84.3
C-Si: [CH2]C(C)=O + C[Si](C)C, 88.1
C-Si: CC(=O)C[Si](C)C + [CH3] (methyl radical), 92.6
C-H: CC(=O)[CH][Si](C)(C)C + [H] (hydrogen atom), 94.8
C-H: [CH2]C(=O)C[Si](C)(C)C + [H] (hydrogen atom), 96.5
C-H: [CH2][Si](C)(C)CC(C)=O + [H] (hydrogen atom), 101.2

CC(=O)CCC(=O)C#N:

C-C: [CH2]C(C)=O + [CH2]C(=O)C#N, 79.5
C-C: C[C]=O (acetyl radical) + [CH2]CC(=O)C#N, 85.0
C-C: [CH3] (methyl radical) + N#CC(=O)CC[C]=O, 86.7
C-C: [CH2]CC(C)=O + N#C[C]=O, 89.2
C-H: CC(=O)C[CH]C(=O)C#N + [H] (hydrogen atom), 92.2
C-H: CC(=O)[CH]CC(=O)C#N + [H] (hydrogen atom), 94.6
C-H: [CH2]C(=O)CCC(=O)C#N + [H] (hydrogen atom), 96.7
C-C: CC(=O)CC[C]=O + [C]#N, 106.5

C=CC(OC)OC=CCC(C)=O:

C-O: C=C[CH]OC + CC(=O)CC=C[O], 50.5
C-C: [CH2]C=COC(C=C)OC + C[C]=O (acetyl radical), 67.8
C-O: C=C[CH]OC=CCC(C)=O + C[O] (methoxy radical), 74.9
C-H: C=CC(OC)OC=C[CH]C(C)=O + [H] (hydrogen atom), 78.8
C-C: C=CC(OC)OC=CC[C]=O + [CH3] (methyl radical), 84.8
C-H: C=C[C](OC)OC=CCC(C)=O + [H] (hydrogen atom), 85.5
C-O: C=CC([O])OC=CCC(C)=O + [CH3] (methyl radical), 85.7
C-H: [CH2]C(=O)CC=COC(C=C)OC + [H] (hydrogen atom), 96.7
C-H: [CH2]OC(C=C)OC=CCC(C)=O + [H] (hydrogen atom), 98.0
C-C: [CH]=COC(C=C)OC + [CH2]C(C)=O, 98.4
C-C: [CH]=C (vinyl radical) + CO[CH]OC=CCC(C)=O, 100.1
C-O: C=CC([O])OC + [CH]=CCC(C)=O, 100.5
C-H: C=CC(OC)O[C]=CCC(C)=O + [H] (hydrogen atom), 109.6
C-H: C=[C]C(OC)OC=CCC(C)=O + [H] (hydrogen atom), 111.3
C-H: C=CC(OC)OC=[C]CC(C)=O + [H] (hydrogen atom), 112.1
C-H: [CH]=CC(OC)OC=CCC(C)=O + [H] (hydrogen atom), 112.3